Computed tautomeric equilibria (isolated molecules, 298.15 K, machine-learned potential, ±1.5 kJ/mol)

{"tautomer_a": "COCNCC(=O)O", "tautomer_b": "COCNC=C(O)O", "delta_h_a_to_b_kj_per_mol": 87.2, "delta_g_a_to_b_kj_per_mol": 88.1, "b_at_equilibrium": "<1"}
{"tautomer_a": "CONCC(=O)O", "tautomer_b": "CONC=C(O)O", "delta_h_a_to_b_kj_per_mol": 102.6, "delta_g_a_to_b_kj_per_mol": 105.8, "b_at_equilibrium": "<1"}